Geometry, calculated (gas phase, Å, at the energy minimum)

21
C9H10O2
C 0.7788 0.0552 0.6012
O -0.5718 -0.7739 -3.1687
H 1.4515 -2.3228 1.8167
C -0.7030 0.8424 -1.3222
C 1.1640 -1.5322 2.4977
H 1.1542 -0.7680 -0.0120
O -1.3327 -1.4078 -1.1597
C -1.5577 -0.7908 0.1206
C 1.2814 2.3579 -2.2280
C 0.8224 -0.3263 2.0465
H 1.4307 0.9117 0.4209
C 0.3812 1.6679 -1.8242
H 1.1778 -1.7558 3.5544
H 2.0759 2.9568 -2.5980
H -1.0387 1.2028 0.8047
C -0.6372 0.4257 0.1549
H -1.6536 1.3566 -1.5000
H -2.6095 -0.5109 0.1895
H -1.3239 -1.5262 0.8849
H 0.5424 0.4447 2.7576
C -0.8321 -0.5069 -2.0369
SMILES: C#C[C@H]1C(=O)OC[C@H]1CC=C

26
C8H14N2O2
H -0.4718 -1.7182 -0.2284
C 1.1088 -1.0246 2.0615
C -0.2793 0.9106 0.1774
H 1.4321 -2.7857 0.9252
C -1.7511 0.9100 -0.1432
H 2.4832 -1.4467 0.4954
C 1.4531 -1.7075 0.7480
H -2.1727 -0.0838 0.0618
C -1.2925 0.3276 -2.3366
H 0.4791 1.2509 -2.4698
H 0.8902 -1.9369 -1.3130
H -1.6600 -0.6824 -2.1261
H 0.0801 -1.2550 2.3611
O -1.9837 1.2486 -1.4961
O 1.2952 0.3890 2.0154
C 0.1535 1.0380 1.5762
H -0.3092 2.8749 0.8393
H 1.5897 0.4624 -0.7134
C 0.5475 -1.3814 -0.4393
C 0.5640 0.1045 -0.7933
H 1.7729 -1.3848 2.8453
H -2.2818 1.6381 0.4703
N 0.1332 0.3454 -2.1778
H -0.6044 1.1604 2.3475
N 0.3736 2.1446 0.6673
H -1.5498 0.6021 -3.3548
SMILES: C1CO[C@H]2N[C@]23COCN[C@@H]3C1

22
C10H9NO2
N 2.2379 1.3857 -1.8336
C -0.7954 -0.6115 -0.5766
C 2.9075 -0.0562 1.2089
C -0.8065 0.1006 0.6182
C 0.3435 1.9322 -0.3441
H -2.4299 -2.1205 2.5853
C -1.9731 -2.4272 0.5068
H 1.9642 2.1222 -3.5147
C -1.9748 -1.7030 1.6982
O 1.4491 2.1444 -2.7051
H -1.3853 0.1282 2.6723
H 3.3921 -0.6010 1.9806
C -1.3835 -1.8758 -0.6199
H -0.3098 1.9106 -1.2155
H -2.4243 -3.4075 0.4627
H -1.3709 -2.4266 -1.5497
H 0.5185 2.9738 -0.0789
H -0.3356 -0.2128 -1.4684
C -1.3951 -0.4470 1.7578
O -0.2683 1.3469 0.7801
C 2.3691 0.5555 0.3204
C 1.6706 1.2890 -0.6847
SMILES: C#C/C(COc1ccccc1)=N/O

16
C7H6BrNO
N -1.7815 0.8951 0.8125
C 0.1655 -0.1264 -0.1659
H 0.0300 0.8237 1.7665
H 3.4055 -0.5041 1.0306
O 2.1340 -1.0700 -1.0318
C 1.6106 -0.4996 -0.0971
C -1.9043 -0.1040 -1.3740
H -0.0801 -0.9775 -2.1158
H -2.5158 -0.3324 -2.2326
C 2.3859 -0.1516 1.1457
C -0.5711 -0.4554 -1.3069
C -0.4892 0.5450 0.8597
H 1.9326 -0.6150 2.0220
Br -4.2645 1.0739 -0.3403
H 2.3862 0.9266 1.3055
C -2.4438 0.5717 -0.2781
SMILES: CC(=O)c1ccc(Br)nc1

39
C13H23N3
H 2.1337 -3.7095 -1.4720
H 1.0378 1.8462 2.5233
H 1.9736 -0.1800 2.5245
H -0.7671 2.6549 1.5043
C -2.9021 1.3563 -1.3026
N -2.6008 1.7133 0.0808
C 1.0899 0.0146 -2.5686
H -1.5616 0.4780 -2.7774
H -2.3746 2.7034 0.1073
C 0.9114 -0.1531 2.2686
C -1.3719 0.9652 0.3726
H 2.8897 -1.4625 -1.5114
H 1.4920 -0.9046 -2.9881
C 2.2739 -1.8229 -0.6893
N 0.6473 1.2151 1.8374
C 0.1509 -0.5561 3.4653
C -1.5532 1.2691 -2.0284
N 1.5094 -2.9720 -1.1745
H 0.9479 -3.3596 -0.4263
H 0.1790 1.8438 -0.8305
H 1.9169 0.7071 -2.3912
H 1.1394 -2.1025 1.4723
C 1.3508 -0.7102 -0.1865
H -3.5910 2.0737 -1.7441
H -1.3323 2.2029 -2.5457
H -1.0710 -1.1297 5.2884
H -0.3629 -1.3632 1.0082
C 0.3405 -0.2543 -1.2604
H -1.3856 1.3250 2.4841
H 0.4442 0.4625 -3.3200
H 2.9596 -2.0769 0.1299
C -0.5028 -0.8596 4.4332
H -0.3561 -1.0832 -1.4312
H 1.9897 0.1493 0.0380
H -1.6965 -0.0598 0.5650
H -3.3938 0.3816 -1.2998
C -0.7492 1.5684 1.6255
C 0.6987 -1.1620 1.1322
C -0.5034 0.9911 -0.9132
SMILES: C#C[C@H]1C[C@@H](CN)[C@H](C)[C@H]2CCN[C@@H]2CN1